Calculated bond strengths (isolated molecules, 298.15 K, some bonds left out, machine-learned potential, ±0.5 kcal/mol):

CC(C)CNC(=O)CN(C)C:

| bond | radicals formed | bond dissociation enthalpy (kcal/mol) |
| --- | --- | --- |
| C-C | methyl radical, [CH3] + C[CH]CNC(=O)CN(C)C | 89.5 |
| C-C | isopropyl radical, C[CH]C + [CH2]NC(=O)CN(C)C | 81.9 |
| C-N | [CH2]C(C)C + CN(C)CC([NH])=O | 100.6 |
| C-N | CC(C)C[NH] + CN(C)C[C]=O | 98.3 |
| C-C | CC(C)CN[C]=O + [CH2]N(C)C | 81.6 |
| C-N | [CH2]C(=O)NCC(C)C + C[N]C | 78.3 |
| C-N | C[N]CC(=O)NCC(C)C + methyl radical, [CH3] | 78.1 |
| C-H | [CH2]C(C)CNC(=O)CN(C)C + hydrogen atom, [H] | 101.5 |
| C-H | C[C](C)CNC(=O)CN(C)C + hydrogen atom, [H] | 97.7 |
| C-H | CC(C)[CH]NC(=O)CN(C)C + hydrogen atom, [H] | 93.4 |
| N-H | CC(C)C[N]C(=O)CN(C)C + hydrogen atom, [H] | 110.5 |
| C-H | CC(C)CNC(=O)[CH]N(C)C + hydrogen atom, [H] | 90.2 |
| C-H | [CH2]N(C)CC(=O)NCC(C)C + hydrogen atom, [H] | 94.1 |

COC(=O)C(=O)C(=O)C(C)=O:

| bond | radicals formed | bond dissociation enthalpy (kcal/mol) |
| --- | --- | --- |
| C-O | methoxy radical, C[O] + CC(=O)C(=O)C(=O)[C]=O | 92.5 |
| C-C | CO[C]=O + CC(=O)C(=O)[C]=O | 69.1 |
| C-C | COC(=O)[C]=O + CC(=O)[C]=O | 68.4 |
| C-C | COC(=O)C(=O)[C]=O + acetyl radical, C[C]=O | 63.9 |
| C-C | COC(=O)C(=O)C(=O)[C]=O + methyl radical, [CH3] | 79.5 |
| C-H | [CH2]OC(=O)C(=O)C(=O)C(C)=O + hydrogen atom, [H] | 100.1 |
| C-H | [CH2]C(=O)C(=O)C(=O)C(=O)OC + hydrogen atom, [H] | 95.5 |

CC(=O)CCOC=Cc1ccc(C(F)(F)F)cc1:

| bond | radicals formed | bond dissociation enthalpy (kcal/mol) |
| --- | --- | --- |
| C-C | methyl radical, [CH3] + O=[C]CCOC=Cc1ccc(C(F)(F)F)cc1 | 85.6 |
| C-C | acetyl radical, C[C]=O + [CH2]COC=Cc1ccc(C(F)(F)F)cc1 | 84.5 |
| C-C | [CH2]C(C)=O + [CH2]OC=Cc1ccc(C(F)(F)F)cc1 | 83.0 |
| C-O | [CH2]CC(C)=O + [O]C=Cc1ccc(C(F)(F)F)cc1 | 58.6 |
| C-O | CC(=O)CC[O] + [CH]=Cc1ccc(C(F)(F)F)cc1 | 101.2 |
| C-C | [CH]=COCCC(C)=O + FC(F)(F)c1cc[c]cc1 | 118.1 |
| C-C | CC(=O)CCOC=Cc1cc[c]cc1 + F[C](F)F | 111.5 |
| C-F | CC(=O)CCOC=Cc1ccc([C](F)F)cc1 + fluorine atom, [F] | 118.4 |
| C-H | [CH2]C(=O)CCOC=Cc1ccc(C(F)(F)F)cc1 + hydrogen atom, [H] | 96.4 |
| C-H | CC(=O)[CH]COC=Cc1ccc(C(F)(F)F)cc1 + hydrogen atom, [H] | 93.5 |
| C-H | CC(=O)C[CH]OC=Cc1ccc(C(F)(F)F)cc1 + hydrogen atom, [H] | 97.1 |
| C-H | CC(=O)CCO[C]=Cc1ccc(C(F)(F)F)cc1 + hydrogen atom, [H] | 108.7 |
| C-H | CC(=O)CCOC=[C]c1ccc(C(F)(F)F)cc1 + hydrogen atom, [H] | 105.5 |
| C-H | CC(=O)CCOC=Cc1[c]cc(C(F)(F)F)cc1 + hydrogen atom, [H] | 112.4 |
| C-H | CC(=O)CCOC=Cc1c[c]c(C(F)(F)F)cc1 + hydrogen atom, [H] | 113.9 |

CC1CCCC([N+](=O)[O-])C1:

| bond | radicals formed | bond dissociation enthalpy (kcal/mol) |
| --- | --- | --- |
| C-C | methyl radical, [CH3] + O=[N+]([O-])C1C[CH]CCC1 | 89.5 |
| C-H | [CH2]C1CCCC([N+](=O)[O-])C1 + hydrogen atom, [H] | 102.1 |
| C-H | C[C]1CCCC([N+](=O)[O-])C1 + hydrogen atom, [H] | 97.4 |
| C-H | CC1[CH]CCC([N+](=O)[O-])C1 + hydrogen atom, [H] | 99.8 |
| C-H | CC1C[CH]CC([N+](=O)[O-])C1 + hydrogen atom, [H] | 99.1 |
| C-H | CC1CC[CH]C([N+](=O)[O-])C1 + hydrogen atom, [H] | 99.7 |
| C-H | CC1CCC[C]([N+](=O)[O-])C1 + hydrogen atom, [H] | 95.6 |
| C-H | CC1[CH]C([N+](=O)[O-])CCC1 + hydrogen atom, [H] | 100.1 |
| C-N | CC1C[CH]CCC1 + O=[N+][O-] | 63.3 |

O=C(O)C(CCl)CB(O)O:

| bond | radicals formed | bond dissociation enthalpy (kcal/mol) |
| --- | --- | --- |
| C-O | O=[C]C(CCl)CB(O)O + hydroxyl radical, [OH] | 111.2 |
| C-C | O=[C]O + OB(O)C[CH]CCl | 88.2 |
| C-C | O=C(O)[CH]CB(O)O + [CH2]Cl | 77.5 |
| C-Cl | [CH2]C(CB(O)O)C(=O)O + chlorine atom, [Cl] | 84.3 |
| C-C | O=C(O)[CH]CCl + [CH2]B(O)O | 81.7 |
| C-B | [CH2]C(CCl)C(=O)O + O[B]O | 106.4 |
| B-O | O=C(O)C(CCl)C[B]O + hydroxyl radical, [OH] | 151.0 |
| O-H | [O]C(=O)C(CCl)CB(O)O + hydrogen atom, [H] | 111.9 |
| C-H | O=C(O)[C](CCl)CB(O)O + hydrogen atom, [H] | 88.1 |
| C-H | O=C(O)C([CH]Cl)CB(O)O + hydrogen atom, [H] | 99.9 |
| C-H | O=C(O)C([CH]B(O)O)CCl + hydrogen atom, [H] | 97.2 |
| O-H | [O]B(O)CC(CCl)C(=O)O + hydrogen atom, [H] | 117.0 |

CSC1NCC(C(F)F)CC1Cl:

| bond | radicals formed | bond dissociation enthalpy (kcal/mol) |
| --- | --- | --- |
| C-S | methyl radical, [CH3] + FC(F)C1CNC([S])C(Cl)C1 | 74.3 |
| C-C | CSC1NC[CH]CC1Cl + F[CH]F | 94.6 |
| C-F | CSC1NCC([CH]F)CC1Cl + fluorine atom, [F] | 121.4 |
| C-Cl | CSC1[CH]CC(C(F)F)CN1 + chlorine atom, [Cl] | 84.1 |
| C-H | [CH2]SC1NCC(C(F)F)CC1Cl + hydrogen atom, [H] | 94.9 |
| C-H | CS[C]1NCC(C(F)F)CC1Cl + hydrogen atom, [H] | 87.3 |
| N-H | CSC1[N]CC(C(F)F)CC1Cl + hydrogen atom, [H] | 98.9 |
| C-H | CSC1N[CH]C(C(F)F)CC1Cl + hydrogen atom, [H] | 93.8 |
| C-H | CSC1NC[C](C(F)F)CC1Cl + hydrogen atom, [H] | 99.4 |
| C-H | CSC1NCC([C](F)F)CC1Cl + hydrogen atom, [H] | 101.3 |
| C-H | CSC1NCC(C(F)F)[CH]C1Cl + hydrogen atom, [H] | 98.9 |
| C-H | CSC1NCC(C(F)F)C[C]1Cl + hydrogen atom, [H] | 97.7 |

CSc1cccc2cc(S(C)(=O)=O)[nH]c12:

| bond | radicals formed | bond dissociation enthalpy (kcal/mol) |
| --- | --- | --- |
| C-S | methyl radical, [CH3] + CS(=O)(=O)c1cc2cccc([S])c2[nH]1 | 64.3 |
| C-S | C[S] + CS(=O)(=O)c1cc2ccc[c]c2[nH]1 | 88.9 |
| C-S | CSc1cccc2c[c][nH]c12 + C[S](=O)=O | 88.7 |
| C-S | CSc1cccc2cc([S](=O)=O)[nH]c12 + methyl radical, [CH3] | 72.5 |
| C-H | [CH2]Sc1cccc2cc(S(C)(=O)=O)[nH]c12 + hydrogen atom, [H] | 94.0 |
| C-H | CSc1[c]ccc2cc(S(C)(=O)=O)[nH]c12 + hydrogen atom, [H] | 113.8 |
| C-H | CSc1c[c]cc2cc(S(C)(=O)=O)[nH]c12 + hydrogen atom, [H] | 113.2 |
| C-H | CSc1cc[c]c2cc(S(C)(=O)=O)[nH]c12 + hydrogen atom, [H] | 113.7 |
| C-H | CSc1cccc2[c]c(S(C)(=O)=O)[nH]c12 + hydrogen atom, [H] | 120.9 |
| C-H | [CH2]S(=O)(=O)c1cc2cccc(SC)c2[nH]1 + hydrogen atom, [H] | 103.7 |
| N-H | CSc1cccc2c1[N]C(S(C)(=O)=O)=C2 + hydrogen atom, [H] | 92.3 |

C#CCNc1cccc(C#C)c1:

| bond | radicals formed | bond dissociation enthalpy (kcal/mol) |
| --- | --- | --- |
| C-C | [C]#C + C#Cc1cccc(N[CH2])c1 | 114.2 |
| C-N | C#C[CH2] + C#Cc1cccc([NH])c1 | 60.7 |
| C-N | C#CC[NH] + C#Cc1c[c]ccc1 | 101.1 |
| C-C | C#CCNc1c[c]ccc1 + [C]#C | 139.6 |
| C-H | [C]#CCNc1cccc(C#C)c1 + hydrogen atom, [H] | 132.8 |
| C-H | C#C[CH]Nc1cccc(C#C)c1 + hydrogen atom, [H] | 80.2 |
| N-H | C#CC[N]c1cccc(C#C)c1 + hydrogen atom, [H] | 89.9 |
| C-H | C#CCNc1[c]ccc(C#C)c1 + hydrogen atom, [H] | 112.8 |
| C-H | C#CCNc1c[c]cc(C#C)c1 + hydrogen atom, [H] | 112.7 |
| C-H | C#CCNc1cc[c]c(C#C)c1 + hydrogen atom, [H] | 114.9 |
| C-H | [C]#Cc1cccc(NCC#C)c1 + hydrogen atom, [H] | 130.4 |
| C-H | C#CCNc1[c]c(C#C)ccc1 + hydrogen atom, [H] | 113.8 |